Calculated isomers of C16H25N3O3S2 (gas phase, 298.15 K, from a machine-learned potential, ±1.4 kJ/mol):

{"isomer": "O=S(=O)(NC1CCCC1)[C@]12CC[C@@H](CSc3nnco3)C[C@@H]1CC2", "enthalpy_above_the_lowest_of_these_kj_per_mol": 63.9}
{"isomer": "O=S(=O)(NC1CCCC1)[C@]12CC[C@H](CSc3nnco3)C[C@@H]1CC2", "enthalpy_above_the_lowest_of_these_kj_per_mol": 55.1}
{"isomer": "O=S(=O)(NC1CCCC1)[C@]12CC[C@@H](CSc3nnco3)C[C@H]1CC2", "enthalpy_above_the_lowest_of_these_kj_per_mol": 16.0}
{"isomer": "O=S(=O)(NC1CCCC1)[C@]12CC[C@H](CSc3nnco3)C[C@H]1CC2", "enthalpy_above_the_lowest_of_these_kj_per_mol": 0.0}